**Computed vibrations of CCO[C@@H]1CCC[C@H]2CCCC[C@@H]2CN1, C13H25NO (gas phase, harmonic)**

Vibrational wavenumbers, cm⁻¹: 41, 61, 72, 102, 136, 158, 195, 215, 256, 261, 268, 293, 330, 337, 357, 389, 419, 430, 471, 481, 498, 548, 562, 636, 691, 777, 781, 827, 837, 857, 869, 879, 884, 912, 947, 962, 972, 990, 1009, 1028, 1062, 1069, 1077, 1093, 1107, 1121, 1132, 1142, 1149, 1159, 1176, 1190, 1204, 1211, 1233, 1252, 1267, 1283, 1303, 1305, 1308, 1316, 1327, 1343, 1348, 1372, 1379, 1382, 1389, 1391, 1393, 1396, 1403, 1408, 1412, 1428, 1436, 1481, 1485, 1488, 1489, 1492, 1494, 1499, 1506, 1508, 1511, 1517, 1533, 2975, 2976, 2988, 2994, 3002, 3005, 3010, 3014, 3016, 3017, 3020, 3030, 3049, 3049, 3053, 3059, 3060, 3064, 3071, 3076, 3098, 3105, 3129, 3136, 3587
Zero-point energy: 976.7 kJ/mol
Entropy at 298.15 K (vibrations below 60 cm^-1 counted as 60): 505.1 J/(mol K)
Rotational constants (GHz): 1.132, 0.322, 0.272